Geometry and vibrations, computed (gas phase, Å, at the energy minimum)

**N#Cc1ccc(-c2ncccn2)cc1, C11H7N3**

21
N#Cc1ccc(-c2ncccn2)cc1 C11H7N3
H 1.94 0.90 -0.40
C 1.42 -2.23 -1.57
C 2.09 -1.03 -1.32
H -1.53 -1.55 -0.05
N 0.14 1.99 0.82
C -0.55 0.86 0.61
N 2.62 -4.11 -2.90
C -2.40 1.59 1.69
C -1.78 2.80 1.97
H -3.42 1.39 2.02
C 1.44 -0.03 -0.61
C 2.08 -3.27 -2.31
H -2.28 3.58 2.52
H -0.39 -3.36 -1.32
C 0.14 -0.21 -0.15
C -0.52 -1.42 -0.41
C 0.12 -2.43 -1.11
H 3.10 -0.89 -1.67
N -1.80 0.62 1.01
C -0.49 2.95 1.50
H 0.07 3.86 1.67

Vibrational wavenumbers, cm⁻¹: 42, 56, 110, 137, 194, 246, 285, 401, 408, 409, 438, 522, 543, 555, 573, 638, 657, 730, 735, 812, 813, 818, 864, 881, 994, 1006, 1006, 1008, 1011, 1039, 1070, 1111, 1112, 1125, 1196, 1216, 1218, 1276, 1320, 1339, 1349, 1432, 1456, 1473, 1547, 1597, 1621, 1623, 1658, 2280, 3178, 3180, 3205, 3206, 3225, 3225, 3226
Zero-point energy: 409.1 kJ/mol
Entropy at 298.15 K (vibrations below 60 cm^-1 counted as 60): 423.2 J/(mol K)
Rotational constants (GHz): 2.958, 0.329, 0.296

**S[C@@H]1CCC[C@@H](C2CC2)C1, C9H16S**

26
S[C@@H]1CCC[C@@H](C2CC2)C1 C9H16S
H 1.81 -2.59 0.05
H -1.75 -0.88 -2.24
H -0.59 -0.72 1.29
H -1.01 1.45 -2.02
S -2.59 1.27 1.37
C -1.56 -0.48 -1.25
H 0.22 1.63 1.54
C -1.36 1.67 0.07
C 1.52 -0.67 1.14
C 2.76 -0.60 0.29
H 3.66 -0.20 0.73
H 0.58 -0.55 -1.51
H 1.66 -0.34 2.16
H -2.31 -0.90 -0.58
H 2.81 -2.43 1.56
C 0.01 1.21 0.56
H 2.64 -0.39 -0.77
H -0.10 -1.98 -0.76
C 0.15 -0.32 0.59
C 2.25 -1.93 0.78
C -0.17 -0.90 -0.78
H -3.63 1.89 0.79
C -1.70 1.04 -1.27
H -1.36 2.76 -0.02
H -2.71 1.32 -1.58
H 0.76 1.61 -0.13

Vibrational wavenumbers, cm⁻¹: 50, 101, 127, 175, 193, 232, 266, 326, 345, 400, 440, 470, 521, 597, 687, 773, 791, 828, 838, 865, 874, 898, 905, 933, 964, 977, 1043, 1048, 1059, 1069, 1076, 1094, 1119, 1148, 1153, 1170, 1204, 1224, 1243, 1247, 1300, 1303, 1311, 1342, 1356, 1377, 1388, 1396, 1410, 1420, 1475, 1480, 1486, 1494, 1504, 1522, 2703, 3006, 3010, 3016, 3023, 3042, 3072, 3072, 3076, 3081, 3090, 3141, 3147, 3154, 3230, 3244
Zero-point energy: 610.9 kJ/mol
Entropy at 298.15 K (vibrations below 60 cm^-1 counted as 60): 416.2 J/(mol K)
Rotational constants (GHz): 2.115, 0.689, 0.613

**CC(C)(C)c1ccc(Cl)cc1, C10H13Cl**

24
CC(C)(C)c1ccc(Cl)cc1 C10H13Cl
H -1.59 -1.49 -0.59
H -0.64 2.05 -1.34
C -0.01 -0.47 -2.21
H 0.55 -0.17 -3.10
H 2.57 0.17 -1.76
C 2.03 -0.10 -0.85
C -0.19 -0.11 0.29
H 0.84 2.35 -0.41
H -2.73 -2.04 1.51
H 2.15 -1.17 -0.68
H -1.06 -0.23 -2.38
H 2.49 0.43 -0.01
C -1.50 -0.74 2.68
C 0.19 0.47 1.50
H -0.14 0.63 3.62
C -1.91 -1.33 1.50
H 0.94 2.05 -2.15
C -1.25 -1.02 0.32
C 0.41 1.77 -1.24
C 0.54 0.26 -0.99
H 1.00 1.18 1.53
C -0.45 0.17 2.69
H 0.08 -1.55 -2.10
Cl -2.31 -1.12 4.17

Vibrational wavenumbers, cm⁻¹: 53, 77, 178, 202, 246, 268, 278, 311, 334, 349, 354, 412, 418, 452, 465, 548, 602, 643, 736, 756, 840, 844, 860, 946, 956, 961, 966, 984, 1032, 1048, 1055, 1119, 1130, 1141, 1208, 1241, 1246, 1309, 1312, 1333, 1400, 1401, 1431, 1431, 1488, 1490, 1494, 1509, 1514, 1525, 1536, 1616, 1645, 3029, 3030, 3034, 3104, 3106, 3110, 3112, 3116, 3118, 3185, 3202, 3210, 3218
Zero-point energy: 534.0 kJ/mol
Entropy at 298.15 K (vibrations below 60 cm^-1 counted as 60): 426.2 J/(mol K)
Rotational constants (GHz): 2.576, 0.464, 0.430

**O=C[C@@H](Cl)Cc1ccc(F)cc1, C9H8ClFO**

20
O=C[C@@H](Cl)Cc1ccc(F)cc1 C9H8ClFO
H 2.49 0.34 2.28
H -1.13 0.71 -1.89
C -0.62 -1.15 -0.90
O 1.76 -0.47 -2.28
C 0.49 1.01 2.62
H -2.21 0.29 0.75
C 0.75 0.06 -2.68
C -1.18 0.30 1.07
C 1.47 0.32 1.93
H 0.77 0.77 -3.52
H 1.86 -0.92 0.23
C -0.63 -0.23 -2.11
C -0.22 -0.41 0.35
H 0.05 -1.98 -1.09
H -1.57 1.56 2.79
C -0.84 1.01 2.22
F 0.83 1.69 3.72
Cl -1.53 -0.95 -3.49
C 1.10 -0.39 0.79
H -1.63 -1.55 -0.78

Vibrational wavenumbers, cm⁻¹: 31, 66, 68, 118, 170, 218, 248, 320, 340, 383, 421, 427, 494, 538, 628, 646, 715, 744, 792, 833, 846, 866, 878, 949, 964, 984, 1017, 1036, 1108, 1123, 1179, 1200, 1222, 1232, 1267, 1320, 1333, 1340, 1381, 1415, 1451, 1485, 1553, 1643, 1659, 1783, 2972, 3070, 3084, 3125, 3172, 3202, 3216, 3218
Zero-point energy: 391.8 kJ/mol
Entropy at 298.15 K (vibrations below 60 cm^-1 counted as 60): 439.6 J/(mol K)
Rotational constants (GHz): 1.999, 0.378, 0.336

**CC(=O)CC(=O)OCCc1ccccc1, C12H14O3**

29
CC(=O)CC(=O)OCCc1ccccc1 C12H14O3
H -3.06 -0.49 -1.08
H 4.26 -1.47 0.45
H 3.68 -0.57 1.87
C 3.59 -1.50 1.31
C -2.03 -0.45 -0.71
C -2.09 -0.60 0.80
C -1.38 0.83 -1.14
H -2.52 0.29 1.27
H 1.59 2.07 -2.21
H 0.53 -0.05 -1.55
C -0.17 3.25 -1.88
H -2.66 -1.48 1.09
C -1.51 3.23 -1.49
O -0.77 -0.70 1.37
C 0.55 2.06 -1.90
O 1.85 -1.63 -0.31
C -0.25 -1.93 1.41
O -0.82 -2.93 1.05
H -2.09 4.14 -1.48
H -3.15 2.01 -0.83
H 1.25 -1.12 2.71
H 3.88 -2.31 1.98
C -0.05 0.86 -1.54
C -2.11 2.03 -1.13
C 2.17 -1.67 0.85
H 0.29 4.18 -2.17
C 1.15 -1.90 1.96
H 1.36 -2.86 2.43
H -1.50 -1.31 -1.12

Vibrational wavenumbers, cm⁻¹: 20, 34, 40, 48, 77, 90, 114, 122, 171, 241, 305, 330, 362, 404, 412, 447, 470, 500, 543, 573, 629, 647, 713, 748, 762, 785, 820, 863, 865, 882, 919, 935, 988, 993, 997, 1007, 1019, 1037, 1051, 1056, 1088, 1115, 1172, 1178, 1202, 1203, 1229, 1235, 1290, 1316, 1334, 1358, 1365, 1382, 1400, 1420, 1454, 1474, 1484, 1486, 1490, 1494, 1536, 1633, 1655, 1778, 1808, 3046, 3046, 3070, 3080, 3106, 3116, 3126, 3143, 3161, 3167, 3179, 3189, 3198, 3206
Zero-point energy: 624.6 kJ/mol
Entropy at 298.15 K (vibrations below 60 cm^-1 counted as 60): 515.2 J/(mol K)
Rotational constants (GHz): 0.924, 0.393, 0.303